Conformers, computed (isolated molecules, atoms numbered as in the SMILES, hydrogens last, from a machine-learned potential, ±0.1 kcal/mol):

**CO[C@]1([C@H](N)CO)C[C@@H](Oc2nnon2)CO1**

conformer,shape,relative energy (kcal/mol)
1,C1-O2-C3-C4 -61°; O2-C3-C4-N5 -53°; C3-C4-N5-H22 156°; C3-C4-C6-O7 76°; C4-C6-O7-H26 39°; hydrogen bond O7-H···N5 2.15 Å,0.00
2,C1-O2-C3-C4 60°; O2-C3-C4-N5 -178°; C3-C4-N5-H22 -74°; C3-C4-C6-O7 73°; C4-C6-O7-H26 -57°; hydrogen bond O7-H···O17 2.03 Å,1.49
3,C1-O2-C3-C4 -69°; O2-C3-C4-N5 73°; C3-C4-N5-H22 180°; C3-C4-C6-O7 -172°; C4-C6-O7-H26 -170°,1.57
4,C1-O2-C3-C4 -164°; O2-C3-C4-N5 66°; C3-C4-N5-H22 65°; C3-C4-C6-O7 -176°; C4-C6-O7-H26 -42°; hydrogen bond O7-H···N5 2.22 Å,1.82
5,C1-O2-C3-C4 -68°; O2-C3-C4-N5 73°; C3-C4-N5-H22 168°; C3-C4-C6-O7 -69°; C4-C6-O7-H26 173°,2.62

**CO[C@]1([C@@H](N)CO)C[C@H](Oc2nnon2)CO1**

conformer,shape,relative energy (kcal/mol)
1,C1-O2-C3-C4 -177°; O2-C3-C4-N5 -71°; C3-C4-N5-H22 79°; C3-C4-C6-O7 -76°; C4-C6-O7-H26 57°; hydrogen bond O7-H···O2 2.01 Å,0.00
2,C1-O2-C3-C4 -60°; O2-C3-C4-N5 178°; C3-C4-N5-H22 -62°; C3-C4-C6-O7 175°; C4-C6-O7-H26 40°; hydrogen bond O7-H···N5 2.23 Å,2.06
3,C1-O2-C3-C4 -177°; O2-C3-C4-N5 -68°; C3-C4-N5-H22 63°; C3-C4-C6-O7 173°; C4-C6-O7-H26 176°,2.71
4,C1-O2-C3-C4 -176°; O2-C3-C4-N5 174°; C3-C4-N5-H22 -59°; C3-C4-C6-O7 -70°; C4-C6-O7-H26 -47°,3.05
5,C1-O2-C3-C4 -165°; O2-C3-C4-N5 62°; C3-C4-N5-H22 -66°; C3-C4-C6-O7 179°; C4-C6-O7-H26 40°; hydrogen bond O7-H···N5 2.17 Å,3.14

**CO[C@]1([C@@H](N)CO)C[C@@H](Oc2nnon2)CO1**

conformer,shape,relative energy (kcal/mol)
1,C1-O2-C3-C4 -58°; O2-C3-C4-N5 179°; C3-C4-N5-H22 -67°; C3-C4-C6-O7 -81°; C4-C6-O7-H26 -71°,0.00
2,C1-O2-C3-C4 -60°; O2-C3-C4-N5 -173°; C3-C4-N5-H22 -64°; C3-C4-C6-O7 176°; C4-C6-O7-H26 173°,0.76
3,C1-O2-C3-C4 -179°; O2-C3-C4-N5 -72°; C3-C4-N5-H22 -163°; C3-C4-C6-O7 -77°; C4-C6-O7-H26 58°; hydrogen bond O7-H···O2 2.01 Å,1.00
4,C1-O2-C3-C4 -61°; O2-C3-C4-N5 -177°; C3-C4-N5-H22 -65°; C3-C4-C6-O7 176°; C4-C6-O7-H26 172°,1.35
5,C1-O2-C3-C4 -179°; O2-C3-C4-N5 -72°; C3-C4-N5-H22 81°; C3-C4-C6-O7 -76°; C4-C6-O7-H26 57°; hydrogen bond O7-H···O2 2.01 Å,2.43

**CO[C@]1([C@H](N)Cl)CO[C@H](NC(C)(C)C)O1**

conformer,shape,relative energy (kcal/mol)
1,C1-O2-C3-C4 -176°; O2-C3-C4-N5 173°; C3-C4-N5-H20 176°; O8-C9-N10-C11 165°; C9-N10-C11-C12 55°,0.00
2,C1-O2-C3-C4 -176°; O2-C3-C4-N5 50°; C3-C4-N5-H20 -53°; O8-C9-N10-C11 145°; C9-N10-C11-C12 58°,0.26
3,C1-O2-C3-C4 -176°; O2-C3-C4-N5 172°; C3-C4-N5-H20 -65°; O8-C9-N10-C11 86°; C9-N10-C11-C12 -52°,0.33
4,C1-O2-C3-C4 -90°; O2-C3-C4-N5 -180°; C3-C4-N5-H20 178°; O8-C9-N10-C11 174°; C9-N10-C11-C12 71°,1.23
5,C1-O2-C3-C4 -91°; O2-C3-C4-N5 179°; C3-C4-N5-H20 -62°; O8-C9-N10-C11 87°; C9-N10-C11-C12 -171°,1.66

**CO[C@]1([C@H](N)Cl)CO[C@@H](NC(C)(C)C)O1**

conformer,shape,relative energy (kcal/mol)
1,C1-O2-C3-C4 -176°; O2-C3-C4-N5 52°; C3-C4-N5-H20 -55°; O8-C9-N10-C11 -162°; C9-N10-C11-C12 -178°,0.00
2,C1-O2-C3-C4 -173°; O2-C3-C4-N5 -171°; C3-C4-N5-H20 -47°; O8-C9-N10-C11 -156°; C9-N10-C11-C12 66°; hydrogen bond N5-H···N10 2.29 Å,1.05
3,C1-O2-C3-C4 -174°; O2-C3-C4-N5 -169°; C3-C4-N5-H20 -171°; O8-C9-N10-C11 -65°; C9-N10-C11-C12 -39°,1.56
4,C1-O2-C3-C4 -176°; O2-C3-C4-N5 -63°; C3-C4-N5-H20 175°; O8-C9-N10-C11 -59°; C9-N10-C11-C12 77°,2.08
5,C1-O2-C3-C4 -176°; O2-C3-C4-N5 -66°; C3-C4-N5-H20 172°; O8-C9-N10-C11 -160°; C9-N10-C11-C12 -173°,2.78

**CO[C@]1(C(N)N)[C@H](/C=C/Cc2nc(F)nc(NO)n2)[C@@]1(N)B(O)O**

conformer,shape,relative energy (kcal/mol)
1,C1-O2-C3-C4 -64°; O2-C3-C4-N5 88°; C3-C4-N5-H29 -169°; C3-C4-N6-H31 -179°; C3-C7-C8-C9 147°; hydrogen bond N21-H···O2 2.25 Å; hydrogen bond O24-H···N6 1.82 Å,0.00
2,C1-O2-C3-C4 83°; O2-C3-C4-N5 68°; C3-C4-N5-H29 -168°; C3-C4-N6-H31 74°; C3-C7-C8-C9 176°; hydrogen bond N17-H···N21 2.25 Å; hydrogen bond O24-H···N5 1.87 Å,3.67
3,C1-O2-C3-C4 78°; O2-C3-C4-N5 -69°; C3-C4-N5-H29 -60°; C3-C4-N6-H31 63°; C3-C7-C8-C9 140°; hydrogen bond N21-H···O2 2.14 Å,4.10
4,C1-O2-C3-C4 -72°; O2-C3-C4-N5 71°; C3-C4-N5-H29 -173°; C3-C4-N6-H31 -161°; C3-C7-C8-C9 -135°; hydrogen bond N5-H···O24 2.26 Å,6.10